**Isomers, computed (isolated molecules, 298.15 K)**

C12H15N (±0.2 kcal/mol)

isomer: relative enthalpy (kcal/mol)
- C=C(C)/C(Cc1ccccc1)=N/C: 0.0
- C=C(C)/C(Cc1ccccc1)=N\C: 1.3

C9H11NO (±0.2 kcal/mol)

- C=C[C@H]1CC[C@@H](CC#N)C1=O: 0.7
- C=C[C@H]1CC[C@H](CC#N)C1=O: 0.0

C14H13N (±0.7 kcal/mol)

- CC(C)c1ccc2ccc(C#N)cc2c1: 0.0
- C=Cc1cc(Cc2ccccc2)ccn1: 18.7
- C=Cc1cccnc1Cc1ccccc1: 19.8
- c1ccc(-c2ccnc(C3CC3)c2)cc1: 22.6
- c1ccc(-c2cccnc2C2CC2)cc1: 24.6
- C=Cc1ncccc1Cc1ccccc1: 20.0

C5H8FNO (±0.18 kcal/mol)

- CN(/C=C/C=O)CF: 0.0
- CN(/C=C\C=O)CF: 6.2

C7H6N4O2 (±0.6 kcal/mol)

- N#Cc1cc(CN)nc(C(=O)O)n1: 0.0
- O=C(Oc1cn[nH]n1)n1cccc1: 22.4

C16H29N3O5 (±0.3 kcal/mol)

- CCOC(=O)[C@]12CCCC[C@H](NO)C[C@]13O[C@@H](O)N[C@@H]3CNCC2: 8.1
- CCOC(=O)[C@]12CCCC[C@H](NO)C[C@]13O[C@H](O)N[C@H]3CNCC2: 5.2
- CCOC(=O)[C@]12CCCC[C@@H](NO)C[C@]13O[C@H](O)N[C@H]3CNCC2: 7.8
- CCOC(=O)[C@]12CCCC[C@H](NO)C[C@@]13O[C@@H](O)N[C@H]3CNCC2: 0.0

C5H7BrO3 (±0.19 kcal/mol)

- CO/C(O)=C/C(=O)CBr: 0.0
- CO/C(O)=C\C(=O)CBr: 15.3

C16H26N4OS (±0.3 kcal/mol)

- C[C@H](C/C=C(\NCc1nnno1)C1CCC1)[C@H]1CCCCS1: 1.8
- C[C@H](C/C=C(\NCc1nnno1)C1CCC1)[C@@H]1CCCCS1: 0.0
- C[C@H](C/C=C(/NCc1nnno1)C1CCC1)[C@H]1CCCCS1: 1.2
- C[C@H](C/C=C(/NCc1nnno1)C1CCC1)[C@@H]1CCCCS1: 0.3